Reaction enthalpies from bond strengths, computed (gas phase, 298.15 K, bond dissociation enthalpies in kJ/mol, from a machine-learned potential, ±3 kJ/mol)

CCc1ccc2ccc([N+](=O)[O-])cc2n1 + chlorine, ClCl → O=[N+]([O-])c1ccc2ccc(CCl)nc2c1 + chloromethane, CCl; broken C-C in CCc1ccc2ccc([N+](=O)[O-])cc2n1 330, Cl-Cl in chlorine, ClCl 242; formed C-Cl in O=[N+]([O-])c1ccc2ccc(CCl)nc2c1 300, C-Cl in chloromethane, CCl 350; ΔH 572 - 650 = -78 kJ/mol